Enthalpies of isomers of C6H12N2OSi, computed (isolated molecules, 298.15 K, from a machine-learned potential, ±1.9 kJ/mol)

isomer                 ΔH relative to the lowest isomer listed (kJ/mol)
C[Si](C)(C)n1ccnc1O    0.0
C[Si](C)(C)n1ccc(O)n1  56.4
C[Si](C)(C)Cc1ncon1    172.1
C[Si](C)(C)Cc1cnon1    284.9